Calculated reaction thermochemistry (gas phase, 298.15 K, machine-learned potential, ±3 kJ/mol)

reaction: type | reaction enthalpy (kJ/mol) | ΔG (kJ/mol)
- C=CC(C=O)N(C)C + hydrogen peroxide, OO → C=CC(C(=O)O)N(C)C + water, O: oxidation of the C(=O)-H group with hydrogen peroxide | -369.6 | -360.7
- C=CC(C=O)N(C)C + hydrogen chloride, Cl → CN(C)C(C=O)CCCl: addition of hydrogen chloride to the C=C bond | -60.3 | -14.8
- C=CC(C=O)NC(C)=O + hydroxylamine, NO → C=CC(C=NO)NC(C)=O + water, O: oxime formation | -46.3 | -39.6
- C=CC(C=O)NC(C)=O + hydrogen bromide, Br → CC(=O)NC(C=O)CCBr: addition of hydrogen bromide to the C=C bond | -78.6 | -29.4